# Calculated reaction thermochemistry (isolated molecules, 298.15 K, ±2 kJ/mol)

reaction	ΔH (kJ/mol)	Gibbs energy of reaction (kJ/mol)	log10 K
CC(C)CC(N)=O + methane (C) = isobutane (CC(C)C) + acetamide (CC(N)=O)	12.0	2.7	-0.5
CC(C)CC(N)=O + chlorine (ClCl) = CC(C)(Cl)CC(N)=O + hydrogen chloride (Cl)	-138.0	-131.3	23.0
CNC(=O)NCC(N)=O + methane (C) = acetamide (CC(N)=O) + CNC(=O)NC	26.8	11.5	-2.0
CNC(=O)NCC(N)=O + chlorine (ClCl) = CNC(=O)NC(Cl)C(N)=O + hydrogen chloride (Cl)	-121.7	-121.3	21.3
COCCC(=O)S + chlorine (ClCl) = O=C(S)CCOCCl + hydrogen chloride (Cl)	-135.9	-132.4	23.2
COCCC(=O)S + methane (C) = CC(=O)S + CCOC	8.8	-2.5	0.4
O=[N+]([O-])Cc1nnns1 + chlorine (ClCl) = O=[N+]([O-])C(Cl)c1nnns1 + hydrogen chloride (Cl)	-89.2	-86.5	15.1
O=[N+]([O-])Cc1nnns1 + methane (C) = nitromethane (C[N+](=O)[O-]) + Cc1nnns1	-10.0	-23.8	4.2
COCOCF + chlorine (ClCl) = COCOC(F)Cl + hydrogen chloride (Cl)	-125.7	-122.6	21.5
COCOCF + chlorine (ClCl) = FCOCOCCl + hydrogen chloride (Cl)	-130.3	-127.3	22.3
FCC=CCC(F)(F)F + water (O) = OC(CF)CCC(F)(F)F	-55.0	-6.6	1.2
FCC=CCC(F)(F)F + water (O) = OC(CCF)CC(F)(F)F	-51.2	-2.0	0.3
CSCC(CO)CO + chlorine (ClCl) = CSCC(Cl)(CO)CO + hydrogen chloride (Cl)	-137.6	-131.3	23.0
CSCC(CO)CO + methane (C) = CCSC + OCCCO	16.4	7.1	-1.2
Nc1ccc(S)o1 + nitric acid (O[N+](=O)[O-]) = Nc1oc(S)cc1[N+](=O)[O-] + water (O)	-142.4	-135.0	23.6
Nc1ccc(S)o1 + chlorine (ClCl) = Nc1oc(S)cc1Cl + hydrogen chloride (Cl)	-112.6	-110.9	19.4
C=Cc1csc(Cl)n1 + 1,3-butadiene (C=CC=C) = Clc1nc(C2CC=CCC2)cs1	-158.3	-97.5	17.1
C=Cc1csc(Cl)n1 + hydrogen chloride (Cl) = ClCCc1csc(Cl)n1	-53.4	-9.5	1.7
OCC1CCSCC1 + chlorine (ClCl) = OC(Cl)C1CCSCC1 + hydrogen chloride (Cl)	-143.5	-140.2	24.6
OCC1CCSCC1 + chlorine (ClCl) = OCC1CCSCC1Cl + hydrogen chloride (Cl)	-132.7	-130.0	22.8
CCCSCOC + chlorine (ClCl) = COCSCC(C)Cl + hydrogen chloride (Cl)	-132.5	-129.6	22.7
CCCSCOC + methane (C) = propane (CCC) + COCSC	14.0	6.0	-1.0